## Calculated electron affinities of radicals (isolated molecules, 298.15 K, ±0.5 kcal/mol)

radical	anion	electron affinity (kcal/mol)
[CH2]S(=O)CC(OC)OC	[CH2-]S(=O)CC(OC)OC	44.3
COC([CH]S(C)=O)OC	COC([CH-]S(C)=O)OC	45.2
COC(CC[O])OC	COC(CC[O-])OC	46.9
COC(CO)(C[S])OC	COC(CO)(C[S-])OC	58.2